Effects of one substituent (computed, gas phase, 298.15 K, ±0.03 eV)

**Bond dissociation enthalpy**

| substituent | molecule | product | bond dissociation enthalpy (eV) |
| --- | --- | --- | --- |
| H | CC(CN)[N+](=O)[O-] | C[C](CN)[N+](=O)[O-] + [H] | 4.132 |
| fluoromethyl | NCC(CCF)[N+](=O)[O-] | NC[C](CCF)[N+](=O)[O-] + [H] | 4.085 |
| 4-pyridyl | NCC(Cc1ccncc1)[N+](=O)[O-] | NC[C](Cc1ccncc1)[N+](=O)[O-] + [H] | 4.137 |
| cyclopropyl | NCC(CC1CC1)[N+](=O)[O-] | NC[C](CC1CC1)[N+](=O)[O-] + [H] | 4.125 |
| chloromethyl | NCC(CCCl)[N+](=O)[O-] | NC[C](CCCl)[N+](=O)[O-] + [H] | 4.170 |
| methylthio | CSCC(CN)[N+](=O)[O-] | CSC[C](CN)[N+](=O)[O-] + [H] | 4.067 |

| substituent | molecule | product | bond dissociation enthalpy (eV) |
| --- | --- | --- | --- |
| methyl | Cc1cccc(S(=O)(=O)NCCO)c1 | Cc1c[c]cc(S(=O)(=O)NCCO)c1 + [H] | 4.902 |
| ethynyl | C#Cc1cccc(S(=O)(=O)NCCO)c1 | C#Cc1c[c]cc(S(=O)(=O)NCCO)c1 + [H] | 4.920 |
| fluoro | O=S(=O)(NCCO)c1cccc(F)c1 | O=S(=O)(NCCO)c1c[c]cc(F)c1 + [H] | 4.918 |
| carboxy | O=C(O)c1cccc(S(=O)(=O)NCCO)c1 | O=C(O)c1c[c]cc(S(=O)(=O)NCCO)c1 + [H] | 4.924 |
| aminomethyl | NCc1cccc(S(=O)(=O)NCCO)c1 | NCc1c[c]cc(S(=O)(=O)NCCO)c1 + [H] | 4.902 |
| hydroxy | O=S(=O)(NCCO)c1cccc(O)c1 | O=S(=O)(NCCO)c1c[c]cc(O)c1 + [H] | 4.910 |
| isopropyl | CC(C)c1cccc(S(=O)(=O)NCCO)c1 | CC(C)c1c[c]cc(S(=O)(=O)NCCO)c1 + [H] | 4.893 |
| methoxycarbonyl | COC(=O)c1cccc(S(=O)(=O)NCCO)c1 | COC(=O)c1c[c]cc(S(=O)(=O)NCCO)c1 + [H] | 4.919 |
| amino | Nc1cccc(S(=O)(=O)NCCO)c1 | Nc1c[c]cc(S(=O)(=O)NCCO)c1 + [H] | 4.898 |
| methylthio | CSc1cccc(S(=O)(=O)NCCO)c1 | CSc1c[c]cc(S(=O)(=O)NCCO)c1 + [H] | 4.912 |
| methoxy | COc1cccc(S(=O)(=O)NCCO)c1 | COc1c[c]cc(S(=O)(=O)NCCO)c1 + [H] | 4.901 |
| carbamoyl | NC(=O)c1cccc(S(=O)(=O)NCCO)c1 | NC(=O)c1c[c]cc(S(=O)(=O)NCCO)c1 + [H] | 4.897 |
| ethyl | CCc1cccc(S(=O)(=O)NCCO)c1 | CCc1c[c]cc(S(=O)(=O)NCCO)c1 + [H] | 4.908 |
| chloro | O=S(=O)(NCCO)c1cccc(Cl)c1 | O=S(=O)(NCCO)c1c[c]cc(Cl)c1 + [H] | 4.913 |
| vinyl | C=Cc1cccc(S(=O)(=O)NCCO)c1 | C=Cc1c[c]cc(S(=O)(=O)NCCO)c1 + [H] | 4.916 |
| acetyl | CC(=O)c1cccc(S(=O)(=O)NCCO)c1 | CC(=O)c1c[c]cc(S(=O)(=O)NCCO)c1 + [H] | 4.887 |
| mercapto | O=S(=O)(NCCO)c1cccc(S)c1 | O=S(=O)(NCCO)c1c[c]cc(S)c1 + [H] | 4.911 |
| acetamido | CC(=O)Nc1cccc(S(=O)(=O)NCCO)c1 | CC(=O)Nc1c[c]cc(S(=O)(=O)NCCO)c1 + [H] | 4.916 |
| methylsulfonyl | CS(=O)(=O)c1cccc(S(=O)(=O)NCCO)c1 | CS(=O)(=O)c1c[c]cc(S(=O)(=O)NCCO)c1 + [H] | 4.927 |
| dimethylamino | CN(C)c1cccc(S(=O)(=O)NCCO)c1 | CN(C)c1c[c]cc(S(=O)(=O)NCCO)c1 + [H] | 4.882 |
| bromo | O=S(=O)(NCCO)c1cccc(Br)c1 | O=S(=O)(NCCO)c1c[c]cc(Br)c1 + [H] | 4.907 |
| cyclopropyl | O=S(=O)(NCCO)c1cccc(C2CC2)c1 | O=S(=O)(NCCO)c1c[c]cc(C2CC2)c1 + [H] | 4.902 |
| tert-butyl | CC(C)(C)c1cccc(S(=O)(=O)NCCO)c1 | CC(C)(C)c1c[c]cc(S(=O)(=O)NCCO)c1 + [H] | 4.892 |
| formyl | O=Cc1cccc(S(=O)(=O)NCCO)c1 | O=Cc1c[c]cc(S(=O)(=O)NCCO)c1 + [H] | 4.918 |
| trifluoromethyl | O=S(=O)(NCCO)c1cccc(C(F)(F)F)c1 | O=S(=O)(NCCO)c1c[c]cc(C(F)(F)F)c1 + [H] | 4.906 |
| nitro | O=[N+]([O-])c1cccc(S(=O)(=O)NCCO)c1 | O=[N+]([O-])c1c[c]cc(S(=O)(=O)NCCO)c1 + [H] | 4.938 |
| H | O=S(=O)(NCCO)c1ccccc1 | O=S(=O)(NCCO)c1c[c]ccc1 + [H] | 4.916 |
| hydroxymethyl | O=S(=O)(NCCO)c1cccc(CO)c1 | O=S(=O)(NCCO)c1c[c]cc(CO)c1 + [H] | 4.902 |
| cyano | N#Cc1cccc(S(=O)(=O)NCCO)c1 | N#Cc1c[c]cc(S(=O)(=O)NCCO)c1 + [H] | 4.922 |
| acetoxy | CC(=O)Oc1cccc(S(=O)(=O)NCCO)c1 | CC(=O)Oc1c[c]cc(S(=O)(=O)NCCO)c1 + [H] | 4.918 |

**Deprotonation enthalpy**

| substituent | molecule | product | deprotonation enthalpy (eV) |
| --- | --- | --- | --- |
| silyl | O=C([SiH3])CCC(=O)c1ccc(Cl)cc1 | O=C([SiH3])[CH-]CC(=O)c1ccc(Cl)cc1 | 14.680 |
| cyanomethyl | N#CCC(=O)CCC(=O)c1ccc(Cl)cc1 | N#CCC(=O)[CH-]CC(=O)c1ccc(Cl)cc1 | 14.685 |
| H | O=CCCC(=O)c1ccc(Cl)cc1 | O=C[CH-]CC(=O)c1ccc(Cl)cc1 | 15.029 |
| difluoromethyl | O=C(CCC(=O)C(F)F)c1ccc(Cl)cc1 | O=C(C[CH-]C(=O)C(F)F)c1ccc(Cl)cc1 | 14.624 |
| carboxy | O=C(O)C(=O)CCC(=O)c1ccc(Cl)cc1 | O=C(O)C(=O)[CH-]CC(=O)c1ccc(Cl)cc1 | 14.181 |
| hydroxy | O=C(O)CCC(=O)c1ccc(Cl)cc1 | O=C(O)[CH-]CC(=O)c1ccc(Cl)cc1 | 15.289 |